## Conformers, computed (gas phase, atoms numbered as in the SMILES, hydrogens last, ±0.004 eV)

### O=C(O)[C@H]1C(=O)N[C@H]1Cl

{"conformer": "1", "shape": "O1-C2-O3-H10 2°; O1-C2-C4-C5 164°", "relative_energy_ev": 0.000}
{"conformer": "2", "shape": "O1-C2-O3-H10 -2°; O1-C2-C4-C5 -12°", "relative_energy_ev": 0.007}
{"conformer": "3", "shape": "O1-C2-O3-H10 178°; O1-C2-C4-C5 -156°; hydrogen bond O3-H···O6 2.07 Å", "relative_energy_ev": 0.038}

### NC(=O)COC(=O)C(O)O

{"conformer": "1", "shape": "H11-N1-C2-O3 -2°; N1-C2-C4-O5 -1°; C2-C4-O5-C6 -88°; C4-O5-C6-O7 -11°; O5-C6-C8-O9 168°; hydrogen bond O9-H···O7 2.18 Å", "relative_energy_ev": 0.000}
{"conformer": "2", "shape": "H11-N1-C2-O3 -179°; N1-C2-C4-O5 -13°; C2-C4-O5-C6 159°; C4-O5-C6-O7 3°; O5-C6-C8-O9 -168°; hydrogen bond O9-H···O7 2.18 Å", "relative_energy_ev": 0.059}
{"conformer": "3", "shape": "H11-N1-C2-O3 -1°; N1-C2-C4-O5 -10°; C2-C4-O5-C6 159°; C4-O5-C6-O7 3°; O5-C6-C8-O9 -168°; hydrogen bond O9-H···O7 2.07 Å", "relative_energy_ev": 0.082}
{"conformer": "4", "shape": "H11-N1-C2-O3 169°; N1-C2-C4-O5 -58°; C2-C4-O5-C6 89°; C4-O5-C6-O7 -6°; O5-C6-C8-O9 157°; hydrogen bond N1-H···O7 2.09 Å", "relative_energy_ev": 0.100}
{"conformer": "5", "shape": "H11-N1-C2-O3 172°; N1-C2-C4-O5 -179°; C2-C4-O5-C6 -68°; C4-O5-C6-O7 -19°; O5-C6-C8-O9 -71°; hydrogen bond O9-H···O3 2.04 Å", "relative_energy_ev": 0.105}

### C=C(C)CC(=N)OC[Si](C)(C)C

{"conformer": "1", "shape": "C1-C2-C4-C5 107°; C2-C4-C5-N6 -24°; C4-C5-O7-C8 178°; C5-O7-C8-Si9 -179°; O7-C8-Si9-C10 -60°", "relative_energy_ev": 0.000}
{"conformer": "2", "shape": "C1-C2-C4-C5 106°; C2-C4-C5-N6 -24°; C4-C5-O7-C8 176°; C5-O7-C8-Si9 -93°; O7-C8-Si9-C10 176°", "relative_energy_ev": 0.019}
{"conformer": "3", "shape": "C1-C2-C4-C5 -125°; C2-C4-C5-N6 -123°; C4-C5-O7-C8 -177°; C5-O7-C8-Si9 172°; O7-C8-Si9-C10 63°", "relative_energy_ev": 0.031}
{"conformer": "4", "shape": "C1-C2-C4-C5 -102°; C2-C4-C5-N6 -95°; C4-C5-O7-C8 -174°; C5-O7-C8-Si9 96°; O7-C8-Si9-C10 -57°", "relative_energy_ev": 0.042}

### CC#C/C=C/C=N/C(C)=O

{"conformer": "1", "shape": "C4-C5-C6-N7 -179°; C6-N7-C8-C9 -140°", "relative_energy_ev": 0.000}
{"conformer": "2", "shape": "C4-C5-C6-N7 -179°; C6-N7-C8-C9 178°", "relative_energy_ev": 0.034}
{"conformer": "3", "shape": "C4-C5-C6-N7 -2°; C6-N7-C8-C9 -142°", "relative_energy_ev": 0.098}

### CC#C/C=C\C=N/C(C)=O

{"conformer": "1", "shape": "C4-C5-C6-N7 -177°; C6-N7-C8-C9 110°", "relative_energy_ev": 0.000}
{"conformer": "2", "shape": "C4-C5-C6-N7 -177°; C6-N7-C8-C9 110°", "relative_energy_ev": 0.000}
{"conformer": "3", "shape": "C4-C5-C6-N7 176°; C6-N7-C8-C9 -111°", "relative_energy_ev": 0.000}
{"conformer": "4", "shape": "C4-C5-C6-N7 177°; C6-N7-C8-C9 -111°", "relative_energy_ev": 0.000}
{"conformer": "5", "shape": "C4-C5-C6-N7 -178°; C6-N7-C8-C9 113°", "relative_energy_ev": 0.001}

### CC#C/C=C\C=N\C(C)=O

{"conformer": "1", "shape": "C4-C5-C6-N7 -180°; C6-N7-C8-C9 -142°", "relative_energy_ev": 0.000}
{"conformer": "2", "shape": "C4-C5-C6-N7 179°; C6-N7-C8-C9 139°", "relative_energy_ev": 0.000}
{"conformer": "3", "shape": "C4-C5-C6-N7 -179°; C6-N7-C8-C9 179°", "relative_energy_ev": 0.040}
{"conformer": "4", "shape": "C4-C5-C6-N7 -3°; C6-N7-C8-C9 -138°", "relative_energy_ev": 0.186}
{"conformer": "5", "shape": "C4-C5-C6-N7 -1°; C6-N7-C8-C9 -138°", "relative_energy_ev": 0.188}